## Conformers of C[C@H]1CCC[C@H]([C@@H](C)SB(O)O)C1 (calculated, gas phase, atoms numbered as in the SMILES, hydrogens last, ±0.004 eV)

conformer,shape,ΔE (eV)
1,C5-C6-C7-C8 169°; C6-C7-S9-B10 124°; C7-S9-B10-O11 -3°; S9-B10-O11-H29 180°; S9-B10-O12-H30 -1°; C1 on C2 axial; C7 on C6 equatorial,0.000
2,C5-C6-C7-C8 51°; C6-C7-S9-B10 99°; C7-S9-B10-O11 173°; S9-B10-O11-H29 178°; S9-B10-O12-H30 -7°; C1 on C2 axial; C7 on C6 equatorial,0.101
3,C5-C6-C7-C8 169°; C6-C7-S9-B10 99°; C7-S9-B10-O11 -11°; S9-B10-O11-H29 -8°; S9-B10-O12-H30 -5°; C1 on C2 axial; C7 on C6 equatorial,0.104
4,C5-C6-C7-C8 50°; C6-C7-S9-B10 160°; C7-S9-B10-O11 -4°; S9-B10-O11-H29 0°; S9-B10-O12-H30 -1°; C1 on C2 axial; C7 on C6 equatorial,0.110
5,C5-C6-C7-C8 48°; C6-C7-S9-B10 -66°; C7-S9-B10-O11 180°; S9-B10-O11-H29 0°; S9-B10-O12-H30 -1°; C1 on C2 axial; C7 on C6 equatorial,0.167